Bonds broken and formed, computed (isolated molecules, 298.15 K, bond dissociation enthalpies in kcal/mol, ±0.5 kcal/mol)

Cc1c[nH]c(CO)n1 + CCl (chloromethane) -> C (methane) + Cc1c[nH]c(C(O)Cl)n1: ΔH -9.6 kcal/mol
  broken: H-C in Cc1c[nH]c(CO)n1 81.9, C-Cl in CCl (chloromethane) 83.6
  formed: H-C in C (methane) 104.7, C-Cl in Cc1c[nH]c(C(O)Cl)n1 70.4

Cc1c[nH]c(F)n1 + S (hydrogen sulfide) -> CS (methanethiol) + Fc1ncc[nH]1: ΔH 8.8 kcal/mol
  broken: C-C in Cc1c[nH]c(F)n1 110.7, S-H in S (hydrogen sulfide) 90.9
  formed: C-S in CS (methanethiol) 74.4, C-H in Fc1ncc[nH]1 118.4